Pretzel cut from table salt, Na27Cl27, calculated

Root-mean-square spreads of the atoms along three axes (Å): as cut 10.6 × 6.7 × 0.0, relaxed 6.9 × 4.0 × 1.4

Energy released: 31.1 eV, ±2%